# Bond dissociation enthalpies, calculated (isolated molecules, 298.15 K, some bonds left out, machine-learned potential, ±1.9 kJ/mol)

## O=C1C=CC(=O)C(F)=C1

bond	radicals formed	bond dissociation enthalpy (kJ/mol)
C-F	O=C1[C]=CC(=O)C=C1 + fluorine atom, [F]	520
C-H	O=C1[C]=C(F)C(=O)C=C1 + hydrogen atom, [H]	486
C-H	O=C1[C]=CC(=O)C(F)=C1 + hydrogen atom, [H]	476
C-H	O=C1C=[C]C(=O)C(F)=C1 + hydrogen atom, [H]	476

## C=CC(F)N=C=O

bond	radicals formed	bond dissociation enthalpy (kJ/mol)
C-H	[CH]=CC(F)N=C=O + hydrogen atom, [H]	470
C-H	C=[C]C(F)N=C=O + hydrogen atom, [H]	465
C-C	vinyl radical, [CH]=C + O=C=N[CH]F	407
C-F	C=C[CH]N=C=O + fluorine atom, [F]	401
C-H	C=C[C](F)N=C=O + hydrogen atom, [H]	341
C-N	C=C[CH]F + [N]=C=O	331

## CSc1cnc(N)nc1

bond	radicals formed	bond dissociation enthalpy (kJ/mol)
C-N	CSc1cn[c]nc1 + amino radical, [NH2]	469
C-H	CSc1[c]nc(N)nc1 + hydrogen atom, [H]	448
N-H	CSc1cnc([NH])nc1 + hydrogen atom, [H]	424
C-H	[CH2]Sc1cnc(N)nc1 + hydrogen atom, [H]	396
C-S	C[S] + Nc1nc[c]cn1	371
C-S	methyl radical, [CH3] + Nc1ncc([S])cn1	269

## O=CCC(=O)OCBr

bond	radicals formed	bond dissociation enthalpy (kJ/mol)
C-H	O=CCC(=O)O[CH]Br + hydrogen atom, [H]	419
C-O	O=[C]CC=O + [O]CBr	403
C-H	O=C[CH]C(=O)OCBr + hydrogen atom, [H]	397
C-H	O=[C]CC(=O)OCBr + hydrogen atom, [H]	376
C-O	[O]C(=O)CC=O + [CH2]Br	368
C-C	[CH2]C=O + O=[C]OCBr	357
C-C	formyl radical, [CH]=O + [CH2]C(=O)OCBr	323
C-Br	[CH2]OC(=O)CC=O + bromine atom, [Br]	285

## C=COC(C=C)CN

bond	radicals formed	bond dissociation enthalpy (kJ/mol)
C-H	[CH]=COC(C=C)CN + hydrogen atom, [H]	476
C-H	[CH]=CC(CN)OC=C + hydrogen atom, [H]	467
C-H	C=[C]OC(C=C)CN + hydrogen atom, [H]	457
C-H	C=[C]C(CN)OC=C + hydrogen atom, [H]	454
N-H	C=COC(C=C)C[NH] + hydrogen atom, [H]	422
C-O	vinyl radical, [CH]=C + C=CC([O])CN	420
C-C	C=CO[CH]CN + vinyl radical, [CH]=C	411
C-H	C=COC([CH]N)C=C + hydrogen atom, [H]	387
C-N	[CH2]C(C=C)OC=C + amino radical, [NH2]	368
C-H	C=CO[C](C=C)CN + hydrogen atom, [H]	355
C-C	C=C[CH]OC=C + [CH2]N	282
C-O	C=C[O] + C=C[CH]CN	224

## O=C(C=CCCl)OO

bond	radicals formed	bond dissociation enthalpy (kJ/mol)
C-H	O=C([C]=CCCl)OO + hydrogen atom, [H]	479
C-H	O=C(C=[C]CCl)OO + hydrogen atom, [H]	462
C-C	[CH]=CC(=O)OO + [CH2]Cl	424
O-H	[O]OC(=O)C=CCCl + hydrogen atom, [H]	408
C-O	O=[C]C=CCCl + [O]O	344
C-H	O=C(C=C[CH]Cl)OO + hydrogen atom, [H]	342
C-Cl	[CH2]C=CC(=O)OO + chlorine atom, [Cl]	279
O-O	[O]C(=O)C=CCCl + hydroxyl radical, [OH]	194

## COC1CCCCCC1

bond	radicals formed	bond dissociation enthalpy (kJ/mol)
C-H	COC1[CH]CCCCC1 + hydrogen atom, [H]	404
C-H	COC1C[CH]CCCC1 + hydrogen atom, [H]	403
C-H	COC1CC[CH]CCC1 + hydrogen atom, [H]	402
C-H	[CH2]OC1CCCCCC1 + hydrogen atom, [H]	397
C-H	CO[C]1CCCCCC1 + hydrogen atom, [H]	391
C-O	methoxy radical, C[O] + [CH]1CCCCCC1	351
C-O	methyl radical, [CH3] + [O]C1CCCCCC1	348